# Proton affinities of CC(C)(C)c1cnns1 (computed, isolated molecules, 298.15 K, ±2 kJ/mol)

| ion formed | atom | proton affinity (kJ/mol) |
| --- | --- | --- |
| CC(C)(C)c1c[nH+]ns1 | N | 898 |
| CC(C)(C)c1cn[nH+]s1 | N | 877 |